Enthalpies of isomers, computed (gas phase, 298.15 K):

C10H11F3N8 (±0.3 kcal/mol):

isomer: relative enthalpy (kcal/mol)
NNCN(/C=N/c1cc[nH]n1)c1cnc(C(F)(F)F)cn1: 0.0
NNCN(/C=N\c1cc[nH]n1)c1cnc(C(F)(F)F)cn1: 4.0

C15H26N2OS (±0.3 kcal/mol):

C1C[C@@H]2CNC[C@@H](O[C@H]3SCN[C@@H]4CCC[C@H]43)[C@@H]2C1: 0.0
C1C[C@@H]2CNC[C@H](O[C@@H]3SCN[C@@H]4CCC[C@H]34)[C@@H]2C1: 2.3
C1C[C@@H]2CNC[C@H](O[C@@H]3SCN[C@@H]4CCC[C@H]34)[C@H]2C1: 2.4
C1C[C@@H]2CNC[C@@H](O[C@H]3SCN[C@H]4CCC[C@H]43)[C@@H]2C1: 3.0

C11H17N3 (±0.6 kcal/mol):

c1cc(NC2CCCCCC2)ncn1: 0.0
c1ccc(NC[C@@H]2CCCNC2)nc1: 5.6
CC(C)c1nnc2c(n1)[C@@H](C)CCC2: 11.7
c1cc(CN[C@@H]2CCCNC2)ccn1: 15.7
c1cc2c([nH]1)N(C[C@@H]1CCNC1)CC2: 32.2
NN1CCN(Cc2ccccc2)CC1: 34.1